Tautomers (calculated, gas phase, 298.15 K, ±1.7 to 4 kJ/mol)

tautomer A: tautomer B, ΔH (A to B) (kJ/mol), ΔG (A to B) (kJ/mol)
- CC(=O)Nc1cccc(OCO)c1: C=C(O)Nc1cccc(OCO)c1, 101, 103
- CC(=O)Nc1cccc(OCO)c1: CC(O)=Nc1cccc(OCO)c1, 41, 43
- NC(=O)C1CCCC1S: NC(O)=C1CCCC1S, 83, 84
- NC(=O)C1CCCC1S: N=C(O)C1CCCC1S, 54, 54
- CC(C)(C)C1C(=O)NC1c1ccc(F)cc1: CC(C)(C)C1=C(O)NC1c1ccc(F)cc1, 131, 131
- CC(C)(C)C1C(=O)NC1c1ccc(F)cc1: CC(C)(C)C1C(O)=NC1c1ccc(F)cc1, 66, 67
- N#CC1(Cc2nccnc2NN)CCCCC1C(=O)O: N#CC1(Cc2ncc[nH]c2=NN)CCCCC1C(=O)O, 41, 40
- N#CC1(Cc2nccnc2NN)CCCCC1C(=O)O: N#CC1(C=C2NC=CN=C2NN)CCCCC1=C(O)O, 174, 173
- N#CC1(Cc2nccnc2NN)CCCCC1C(=O)O: N#CC1(CC2=C(N=N)NC=CN2)CCCCC1C(=O)O, 138, 139
- N#CC1(Cc2nccnc2NN)CCCCC1C(=O)O: N#CC1(Cc2nccnc2NN)CCCCC1=C(O)O, 107, 108
- Cc1cccc(NC(=O)CS(C)(=O)=O)c1: Cc1cccc(N=C(O)CS(C)(=O)=O)c1, 53, 54
- Cc1cccc(NC(=O)CS(C)(=O)=O)c1: Cc1cccc(NC(O)=CS(C)(=O)=O)c1, 60, 62
- Cc1ccc(C(O)CC=O)cc1: Cc1ccc(C(O)C=CO)cc1, 32, 33